**Conformers of C=CC[C@H](F)COc1ccccc1, calculated (gas phase, atoms numbered as in the SMILES, hydrogens last, from a machine-learned potential, ±0.1 kcal/mol)**

conformer	shape	relative energy (kcal/mol)
1	C1-C2-C3-C4 -112°; C2-C3-C4-F5 -174°; C3-C4-C6-O7 50°; C4-C6-O7-C8 -179°; C6-O7-C8-C9 178°	0.00
2	C1-C2-C3-C4 -120°; C2-C3-C4-F5 -63°; C3-C4-C6-O7 -67°; C4-C6-O7-C8 180°; C6-O7-C8-C9 0°	0.02
3	C1-C2-C3-C4 119°; C2-C3-C4-F5 -65°; C3-C4-C6-O7 -66°; C4-C6-O7-C8 179°; C6-O7-C8-C9 -178°	0.39
4	C1-C2-C3-C4 -121°; C2-C3-C4-F5 -169°; C3-C4-C6-O7 -171°; C4-C6-O7-C8 -180°; C6-O7-C8-C9 179°	0.40
5	C1-C2-C3-C4 -120°; C2-C3-C4-F5 -60°; C3-C4-C6-O7 -172°; C4-C6-O7-C8 179°; C6-O7-C8-C9 2°	0.68